# Geometry (computed, gas phase, Å, at the energy minimum)

## CP(C)c1nc(O[C@H]2CCS[C@@H]3O[C@@H]32)nnc1S, C10H14N3O2PS2

Rotational constants (GHz): 0.678, 0.149, 0.131

32
C10H14N3O2PS2
C -2.483 2.964 -2.633
P -1.515 3.379 -1.123
C 0.170 3.426 -1.823
C -1.482 1.707 -0.361
N -0.374 0.994 -0.393
C -0.425 -0.197 0.226
O 0.719 -0.882 0.152
C 0.762 -2.205 0.729
C 1.891 -2.933 0.030
C 3.236 -2.267 0.265
S 3.793 -2.403 1.984
C 2.263 -2.203 2.853
O 1.319 -3.284 2.885
C 0.950 -2.076 2.219
N -1.459 -0.720 0.858
N -2.589 0.001 0.904
C -2.615 1.185 0.324
S -4.099 2.121 0.439
H -2.511 3.851 -3.265
H -3.506 2.706 -2.365
H -2.030 2.143 -3.187
H 0.899 3.522 -1.021
H 0.398 2.531 -2.398
H 0.239 4.307 -2.461
H -0.189 -2.701 0.542
H 1.910 -3.963 0.384
H 1.672 -2.941 -1.039
H 3.192 -1.218 -0.019
H 4.013 -2.752 -0.322
H 2.414 -1.737 3.819
H 0.184 -1.494 2.719
H -4.747 1.140 1.079

## CC(C)c1c(/C=C/C(F)(F)F)oc2ccccc12, C14H13F3O

Rotational constants (GHz): 0.706, 0.213, 0.175

31
C14H13F3O
C 1.007 2.371 1.302
C 0.021 1.215 1.470
C 0.202 0.530 2.826
C 0.148 0.230 0.348
C -0.810 -0.107 -0.563
C -2.166 0.349 -0.719
C -2.994 -0.088 -1.674
C -4.390 0.407 -1.801
F -4.707 1.318 -0.875
F -5.275 -0.595 -1.689
F -4.601 0.970 -3.000
O -0.365 -1.047 -1.463
C 0.921 -1.319 -1.114
C 1.752 -2.219 -1.761
C 3.034 -2.354 -1.245
C 3.452 -1.614 -0.130
C 2.602 -0.718 0.500
C 1.304 -0.564 -0.002
H 0.878 3.097 2.105
H 2.035 2.014 1.334
H 0.857 2.879 0.350
H -0.989 1.629 1.438
H 0.064 1.249 3.633
H -0.515 -0.278 2.956
H 1.203 0.109 2.918
H -2.510 1.088 -0.009
H -2.695 -0.825 -2.404
H 1.414 -2.781 -2.618
H 3.722 -3.043 -1.712
H 4.457 -1.746 0.244
H 2.943 -0.157 1.358

## C=Cc1ccc2cccc(C(F)(F)F)c2c1, C13H9F3

Rotational constants (GHz): 0.801, 0.420, 0.290

25
C13H9F3
C 0.134 1.601 4.006
C 0.338 1.664 2.687
C 0.035 0.616 1.707
C -0.528 -0.632 2.082
C -0.800 -1.583 1.141
C -0.528 -1.354 -0.233
C -0.809 -2.339 -1.207
C -0.545 -2.111 -2.531
C 0.015 -0.882 -2.935
C 0.299 0.092 -2.011
C 0.897 1.388 -2.480
F 1.080 1.415 -3.802
F 0.120 2.439 -2.175
F 2.094 1.620 -1.918
C 0.036 -0.112 -0.625
C 0.306 0.854 0.377
H 0.395 2.434 4.640
H -0.292 0.733 4.489
H 0.769 2.567 2.272
H -0.746 -0.833 3.121
H -1.229 -2.533 1.430
H -1.238 -3.279 -0.886
H -0.761 -2.866 -3.273
H 0.223 -0.705 -3.979
H 0.735 1.806 0.102